## Calculated conformers (isolated molecules, atoms numbered as in the SMILES, hydrogens last, ±0.4 kJ/mol)

### N#Cc1cccc(C(=O)NCC(F)(F)F)c1

conformer  shape                                                                              ΔE (kJ/mol)
1          C6-C7-C8-O9 -23°; C7-C8-N10-C11 -176°; C8-N10-C11-C12 101°; N10-C11-C12-F13 60°    0.00
2          C6-C7-C8-O9 23°; C7-C8-N10-C11 -179°; C8-N10-C11-C12 113°; N10-C11-C12-F13 178°    0.23
3          C6-C7-C8-O9 153°; C7-C8-N10-C11 178°; C8-N10-C11-C12 -114°; N10-C11-C12-F13 -178°  1.12
4          C6-C7-C8-O9 157°; C7-C8-N10-C11 -175°; C8-N10-C11-C12 100°; N10-C11-C12-F13 179°   1.64

### COC(=O)c1ccccc1C(C)=O

conformer  shape                                                    ΔE (kJ/mol)
1          C1-O2-C3-O4 1°; O2-C3-C5-C6 7°; C9-C10-C11-C12 -107°     0.00
2          C1-O2-C3-O4 0°; O2-C3-C5-C6 6°; C9-C10-C11-C12 95°       0.41
3          C1-O2-C3-O4 3°; O2-C3-C5-C6 -153°; C9-C10-C11-C12 -120°  1.48
4          C1-O2-C3-O4 9°; O2-C3-C5-C6 -124°; C9-C10-C11-C12 30°    2.40

### CC#C/C=C\N(C)C[N+](=O)[O-]

conformer  shape                                                   ΔE (kJ/mol)
1          C4-C5-N6-C7 -154°; C5-N6-C8-N9 -80°; N6-C8-N9-O10 -7°   0.00
2          C4-C5-N6-C7 -154°; C5-N6-C8-N9 -81°; N6-C8-N9-O10 175°  0.43
3          C4-C5-N6-C7 -154°; C5-N6-C8-N9 -80°; N6-C8-N9-O10 174°  0.64
4          C4-C5-N6-C7 -7°; C5-N6-C8-N9 79°; N6-C8-N9-O10 -89°     13.68

### CC(=O)[C@@H]1CN(S)CCO1

conformer  shape                                                                          ΔE (kJ/mol)
1          C1-C2-C4-C5 138°; C5-N6-S7-H17 -64°; C2 on C4 equatorial; S7 on N6 equatorial  0.00
2          C1-C2-C4-C5 116°; C5-N6-S7-H17 66°; C2 on C4 equatorial; S7 on N6 axial        10.13
3          C1-C2-C4-C5 124°; C5-N6-S7-H17 114°; C2 on C4 equatorial; S7 on N6 equatorial  10.36
4          C1-C2-C4-C5 -84°; C5-N6-S7-H17 -64°; C2 on C4 equatorial; S7 on N6 equatorial  13.63

### OB(O)[C@@H](Oc1nnn[nH]1)c1ccccc1

conformer  shape                                                                                                                     ΔE (kJ/mol)
1          H17-O1-B2-O3 -3°; O1-B2-O3-H18 177°; O1-B2-C4-O5 137°; B2-C4-O5-C6 70°; C4-O5-C6-N7 -32°; hydrogen bond O3-H···N7 1.81 Å  0.00
2          H17-O1-B2-O3 -178°; O1-B2-O3-H18 8°; O1-B2-C4-O5 -145°; B2-C4-O5-C6 46°; C4-O5-C6-N7 0°                                   10.19
3          H17-O1-B2-O3 1°; O1-B2-O3-H18 179°; O1-B2-C4-O5 157°; B2-C4-O5-C6 -68°; C4-O5-C6-N7 6°                                    12.01
4          H17-O1-B2-O3 -3°; O1-B2-O3-H18 0°; O1-B2-C4-O5 158°; B2-C4-O5-C6 -166°; C4-O5-C6-N7 11°                                   25.47
5          H17-O1-B2-O3 13°; O1-B2-O3-H18 -8°; O1-B2-C4-O5 45°; B2-C4-O5-C6 44°; C4-O5-C6-N7 1°                                      29.93

### COc1c(O)nc(C(=O)O)c(F)c1N

conformer  shape                                                                                                                             ΔE (kJ/mol)
1          C1-O2-C3-C4 -69°; C3-C4-O5-H18 -179°; N6-C7-C8-O9 180°; C7-C8-O10-H19 0°; C11-C13-N14-H20 -162°; hydrogen bond O10-H···N6 1.97 Å  0.00
2          C1-O2-C3-C4 -99°; C3-C4-O5-H18 -7°; N6-C7-C8-O9 -180°; C7-C8-O10-H19 0°; C11-C13-N14-H20 -155°; hydrogen bond O10-H···N6 1.95 Å   4.91
3          C1-O2-C3-C4 63°; C3-C4-O5-H18 179°; N6-C7-C8-O9 -177°; C7-C8-O10-H19 -180°; C11-C13-N14-H20 161°                                  10.20